# Electron affinities of radicals (calculated, isolated molecules, 298.15 K, from a machine-learned potential, ±2 kJ/mol)

radical	anion	electron affinity (kJ/mol)
O=C1[CH]CN1	O=C1[CH-]CN1	160.4
O=C1CC[N]1	O=C1CC[N-]1	259.6
O=C1[N]C(B(O)O)C1C1CC1	O=C1[N-]C(B(O)O)C1C1CC1	294.1
[O]B(O)C1NC(=O)C1C1CC1	O=C1NC(B([O-])O)C1C1CC1	339.3
O=C1NC(B(O)O)[C]1C1CC1	O=C1NC(B(O)O)[C-]1C1CC1	167.9
[O]CC1C(=O)NC1Br	O=C1NC(Br)C1C[O-]	254.3